## Computed conformers (isolated molecules, atoms numbered as in the SMILES, hydrogens last, ±0.1 kcal/mol)

### O=S(=O)(Nc1cccnn1)C1CCCC1

conformer: shape | energy above the lowest (kcal/mol)
1: O1-S2-N4-C5 56°; S2-N4-C5-C6 -54°; O1-S2-C11-C12 70° | 0.00
2: O1-S2-N4-C5 57°; S2-N4-C5-C6 -49°; O1-S2-C11-C12 -180° | 0.31
3: O1-S2-N4-C5 -57°; S2-N4-C5-C6 51°; O1-S2-C11-C12 176° | 0.40
4: O1-S2-N4-C5 -172°; S2-N4-C5-C6 43°; O1-S2-C11-C12 -171° | 0.70

### O=S(=O)(Nc1cccnn1)[C@H]1CCC[C@H]1F

1: O1-S2-N4-C5 44°; S2-N4-C5-C6 -58°; O1-S2-C11-C12 62° | 0.00
2: O1-S2-N4-C5 -177°; S2-N4-C5-C6 -57°; O1-S2-C11-C12 -173° | 0.66
3: O1-S2-N4-C5 -12°; S2-N4-C5-C6 -24°; O1-S2-C11-C12 -60° | 1.19
4: O1-S2-N4-C5 -33°; S2-N4-C5-C6 142°; O1-S2-C11-C12 -172° | 2.51

### O=S(=O)(Nc1cccnn1)[C@H]1CCC[C@@H]1F

1: O1-S2-N4-C5 56°; S2-N4-C5-C6 -36°; O1-S2-C11-C12 62° | 0.00
2: O1-S2-N4-C5 175°; S2-N4-C5-C6 -52°; O1-S2-C11-C12 175° | 0.27
3: O1-S2-N4-C5 175°; S2-N4-C5-C6 -47°; O1-S2-C11-C12 52° | 0.45
4: O1-S2-N4-C5 -172°; S2-N4-C5-C6 45°; O1-S2-C11-C12 59° | 0.80
5: O1-S2-N4-C5 163°; S2-N4-C5-C6 -143°; O1-S2-C11-C12 -75° | 2.10

### O=S(=O)(Nc1cccnn1)[C@H]1CCC[C@H]2CCCCC[C@H]21

1: O1-S2-N4-C5 -58°; S2-N4-C5-C6 50°; O1-S2-C11-C12 -179°; S2 on C11 equatorial; C16 on C15 equatorial; C20 on C21 axial | 0.00
2: O1-S2-N4-C5 169°; S2-N4-C5-C6 -56°; O1-S2-C11-C12 74°; S2 on C11 equatorial; C16 on C15 equatorial; C20 on C21 axial | 1.85
3: O1-S2-N4-C5 174°; S2-N4-C5-C6 -50°; O1-S2-C11-C12 -175°; S2 on C11 equatorial; C16 on C15 equatorial; C20 on C21 axial | 2.22